Conformers of CC/C([SiH3])=N\O, calculated (gas phase, atoms numbered as in the SMILES, hydrogens last, machine-learned potential, ±0.1 kcal/mol)

{"conformer": "1", "shape": "C1-C2-C3-Si4 97°; C3-N5-O6-H15 -178°", "relative_energy_kcal_per_mol": 0.00}
{"conformer": "2", "shape": "C1-C2-C3-Si4 7°; C3-N5-O6-H15 179°", "relative_energy_kcal_per_mol": 0.38}